Conformers, computed (isolated molecules, atoms numbered as in the SMILES, hydrogens last, ±0.1 kcal/mol)

**C=C(C)C(=O)C(=O)C(C)C**

conformer  shape                                                  relative energy (kcal/mol)
1          C1-C2-C4-O5 -175°; C2-C4-C6-O7 48°; C4-C6-C8-C9 -170°  0.00
2          C1-C2-C4-O5 171°; C2-C4-C6-O7 -39°; C4-C6-C8-C9 92°    0.94
3          C1-C2-C4-O5 -12°; C2-C4-C6-O7 -44°; C4-C6-C8-C9 169°   1.91

**C=C(C)C(=O)C(=O)CC#N**

conformer  shape                                                 relative energy (kcal/mol)
1          C1-C2-C4-O5 -173°; C2-C4-C6-O7 44°; C4-C6-C8-C9 60°   0.00
2          C1-C2-C4-O5 -172°; C2-C4-C6-O7 32°; C4-C6-C8-C9 178°  0.18
3          C1-C2-C4-O5 12°; C2-C4-C6-O7 43°; C4-C6-C8-C9 63°     2.01
4          C1-C2-C4-O5 17°; C2-C4-C6-O7 24°; C4-C6-C8-C9 178°    2.29

**C=C(C)C(=O)C(=O)CC(=O)O**

conformer  shape                                                                                         relative energy (kcal/mol)
1          C1-C2-C4-O5 -172°; C2-C4-C6-O7 41°; C4-C6-C8-C9 63°; C6-C8-C9-O10 3°; C8-C9-O11-H19 -179°     0.00
2          C1-C2-C4-O5 174°; C2-C4-C6-O7 -40°; C4-C6-C8-C9 -59°; C6-C8-C9-O10 -8°; C8-C9-O11-H19 179°    0.01
3          C1-C2-C4-O5 170°; C2-C4-C6-O7 -34°; C4-C6-C8-C9 -54°; C6-C8-C9-O10 158°; C8-C9-O11-H19 -179°  1.29
4          C1-C2-C4-O5 -173°; C2-C4-C6-O7 41°; C4-C6-C8-C9 81°; C6-C8-C9-O10 150°; C8-C9-O11-H19 -179°   1.31

**C=C(C)C(=O)C(=O)CCO**

conformer  shape                                                                                                                        relative energy (kcal/mol)
1          C1-C2-C4-O5 173°; C2-C4-C6-O7 -49°; C4-C6-C8-C9 172°; C6-C8-C9-O10 63°; C8-C9-O10-H20 -69°; hydrogen bond O10-H···O7 2.21 Å  0.00
2          C1-C2-C4-O5 -177°; C2-C4-C6-O7 54°; C4-C6-C8-C9 -87°; C6-C8-C9-O10 80°; C8-C9-O10-H20 -48°; hydrogen bond O10-H···O5 1.92 Å  0.98
3          C1-C2-C4-O5 170°; C2-C4-C6-O7 -43°; C4-C6-C8-C9 -50°; C6-C8-C9-O10 -51°; C8-C9-O10-H20 176°                                  1.62
4          C1-C2-C4-O5 -172°; C2-C4-C6-O7 44°; C4-C6-C8-C9 160°; C6-C8-C9-O10 -70°; C8-C9-O10-H20 167°                                  1.96
5          C1-C2-C4-O5 11°; C2-C4-C6-O7 42°; C4-C6-C8-C9 -172°; C6-C8-C9-O10 -63°; C8-C9-O10-H20 69°; hydrogen bond O10-H···O7 2.22 Å   2.00

**C=C(C)C(=O)C(=O)OC**

conformer  shape                                                  relative energy (kcal/mol)
1          C1-C2-C4-O5 -178°; C2-C4-C6-O7 60°; C4-C6-O8-C9 -176°  0.00
2          C1-C2-C4-O5 3°; C2-C4-C6-O7 60°; C4-C6-O8-C9 -177°     2.15
3          C1-C2-C4-O5 178°; C2-C4-C6-O7 -66°; C4-C6-O8-C9 -5°    4.93
4          C1-C2-C4-O5 -2°; C2-C4-C6-O7 62°; C4-C6-O8-C9 5°       7.11

**C=C(C)C(=O)C(=O)SC**

conformer  shape                                                  relative energy (kcal/mol)
1          C1-C2-C4-O5 -172°; C2-C4-C6-O7 21°; C4-C6-S8-C9 178°   0.00
2          C1-C2-C4-O5 -22°; C2-C4-C6-O7 -22°; C4-C6-S8-C9 -180°  2.08